Calculated vibrations of C=C(/C=C\[Si](C)(C)C)CN, C8H17NSi (gas phase, harmonic)

Frequencies (harmonic, cm-1): 35, 54, 87, 118, 130, 146, 160, 174, 178, 205, 214, 224, 240, 258, 329, 380, 409, 537, 586, 626, 677, 680, 701, 702, 737, 770, 776, 791, 842, 863, 866, 882, 892, 927, 938, 986, 1016, 1106, 1155, 1210, 1282, 1286, 1288, 1294, 1362, 1390, 1404, 1451, 1457, 1461, 1463, 1468, 1472, 1480, 1491, 1638, 1668, 1682, 3025, 3028, 3028, 3040, 3084, 3095, 3105, 3107, 3108, 3109, 3110, 3121, 3128, 3140, 3234, 3492, 3575
Zero-point energy: 146.1 kcal/mol
Entropy at 298.15 K (vibrations below 60 cm^-1 counted as 60): 495.2 J/(mol K)
Rotational constants (GHz): 1.731, 0.664, 0.622